**Computed conformers (gas phase, atoms numbered as in the SMILES, hydrogens last, ±0.4 kJ/mol)**

**N[C@H]1CC[C@H]1Oc1ccccc1**

| conformer | shape | ΔE (kJ/mol) |
| --- | --- | --- |
| 1 | H13-N1-C2-C3 176°; C4-C5-O6-C7 -79°; C5-O6-C7-C8 0° | 0.00 |
| 2 | H13-N1-C2-C3 -170°; C4-C5-O6-C7 176°; C5-O6-C7-C8 180° | 1.25 |
| 3 | H13-N1-C2-C3 -179°; C4-C5-O6-C7 -175°; C5-O6-C7-C8 -4° | 2.15 |
| 4 | H13-N1-C2-C3 -163°; C4-C5-O6-C7 -74°; C5-O6-C7-C8 -1° | 4.88 |

**N[C@H]1CC[C@@H]1Oc1ccccc1**

| conformer | shape | ΔE (kJ/mol) |
| --- | --- | --- |
| 1 | H13-N1-C2-C3 -60°; C4-C5-O6-C7 74°; C5-O6-C7-C8 0° | 0.00 |
| 2 | H13-N1-C2-C3 166°; C4-C5-O6-C7 178°; C5-O6-C7-C8 0° | 0.79 |
| 3 | H13-N1-C2-C3 87°; C4-C5-O6-C7 168°; C5-O6-C7-C8 -159° | 1.91 |
| 4 | H13-N1-C2-C3 -176°; C4-C5-O6-C7 74°; C5-O6-C7-C8 1° | 2.99 |
| 5 | H13-N1-C2-C3 69°; C4-C5-O6-C7 77°; C5-O6-C7-C8 -179° | 10.97 |

**N[C@H]1CC[C@H]1S**

| conformer | shape | ΔE (kJ/mol) |
| --- | --- | --- |
| 1 | H7-N1-C2-C3 71°; C4-C5-S6-H15 52° | 0.00 |
| 2 | H7-N1-C2-C3 177°; C4-C5-S6-H15 170° | 0.06 |
| 3 | H7-N1-C2-C3 80°; C4-C5-S6-H15 164° | 0.63 |
| 4 | H7-N1-C2-C3 -176°; C4-C5-S6-H15 -65° | 3.51 |
| 5 | H7-N1-C2-C3 -162°; C4-C5-S6-H15 -171° | 7.12 |

**N[C@H]1CC[C@@H]1c1ccc(C(F)(F)F)cc1**

| conformer | shape | ΔE (kJ/mol) |
| --- | --- | --- |
| 1 | H16-N1-C2-C3 -43°; C4-C5-C6-C7 -152°; C8-C9-C10-F11 -82° | 0.00 |
| 2 | H16-N1-C2-C3 -59°; C4-C5-C6-C7 -127°; C8-C9-C10-F11 30° | 5.39 |
| 3 | H16-N1-C2-C3 -173°; C4-C5-C6-C7 148°; C8-C9-C10-F11 -151° | 13.78 |
| 4 | H16-N1-C2-C3 73°; C4-C5-C6-C7 156°; C8-C9-C10-F11 -151° | 16.82 |

**N[C@H]1CC[C@H]1c1ccc(Cl)cc1**

| conformer | shape | ΔE (kJ/mol) |
| --- | --- | --- |
| 1 | H13-N1-C2-C3 179°; C4-C5-C6-C7 -167° | 0.00 |
| 2 | H13-N1-C2-C3 -47°; C4-C5-C6-C7 8° | 2.16 |
| 3 | H13-N1-C2-C3 -164°; C4-C5-C6-C7 169° | 3.79 |
| 4 | H13-N1-C2-C3 64°; C4-C5-C6-C7 -25° | 9.23 |
| 5 | H13-N1-C2-C3 77°; C4-C5-C6-C7 39° | 12.04 |

**N[C@H]1CC[C@@H]1c1ccc(Cl)cc1**

| conformer | shape | ΔE (kJ/mol) |
| --- | --- | --- |
| 1 | H13-N1-C2-C3 -46°; C4-C5-C6-C7 -144° | 0.00 |
| 2 | H13-N1-C2-C3 -174°; C4-C5-C6-C7 -49° | 3.95 |
| 3 | H13-N1-C2-C3 69°; C4-C5-C6-C7 -133° | 7.52 |
| 4 | H13-N1-C2-C3 -172°; C4-C5-C6-C7 -34° | 13.25 |
| 5 | H13-N1-C2-C3 -45°; C4-C5-C6-C7 155° | 16.31 |